Heats of reaction, computed (isolated molecules, 298.15 K, machine-learned potential, ±3 kJ/mol)

reaction: type | heat of reaction (kJ/mol) | ΔG (kJ/mol) | log10 K
C=C(C)C1=CC(C#N)C1 + hydrogen chloride (Cl) -> C=C(C)C1(Cl)CC(C#N)C1: addition of hydrogen chloride to the C=C bond | -61 | -14 | 2.4
C=C(C)C1=CC(C#N)C1 + chlorine (ClCl) -> C=C(C)C1=CC(C#N)C1Cl + hydrogen chloride (Cl): chlorination of a saturated carbon | -122 | -120 | 21.0
C=C(C)C1=CC(C#N)C1 + bromine (BrBr) -> C=C(C)C1(Br)CC(C#N)C1Br: addition of bromine to the C=C bond | -112 | -61 | 10.7
C=C(C)C1=CC(C#N)C1 + hydrogen bromide (Br) -> C=C(C)C1(Br)CC(C#N)C1: addition of hydrogen bromide to the C=C bond | -70 | -22 | 3.9
C=C(C)C1=CC(C#N)C1 + water (O) -> C=C(C)C1CC(C#N)C1O: addition of water to the C=C bond | -46 | 2 | -0.3
C=C(C)C1=CC(C#N)C1 + hydrogen ([H][H]) -> C=C(C)C1CC(C#N)C1: hydrogenation of the C=C bond | -116 | -78 | 13.7
C=C(C)C1=CC(C#N)C1 + hydrogen chloride (Cl) -> CC(CCl)C1=CC(C#N)C1: addition of hydrogen chloride to the C=C bond | -37 | 8 | -1.3
C=C(C)C1=CC(C#N)C1 + hydrogen bromide (Br) -> CC(CBr)C1=CC(C#N)C1: addition of hydrogen bromide to the C=C bond | -49 | -2 | 0.4
C=C(C)C1=CC(C(N)=O)C1 + water (O) -> C=C(C)C1=CC(C(=O)O)C1 + ammonia (N): hydrolysis of the C(=O)-N bond | 6 | 7 | -1.2
C=C(C)C1=CC(C(N)=O)C1 + 1,3-butadiene (C=CC=C) -> CC1(C2=CC(C(N)=O)C2)CC=CCC1: Diels-Alder reaction with 1,3-butadiene | -152 | -87 | 15.3
C=C(C)C1=CC(C(N)=O)C1 + hydrogen bromide (Br) -> CC(C)(Br)C1=CC(C(N)=O)C1: addition of hydrogen bromide to the C=C bond | -62 | -15 | 2.7
C=C(C)C1=CC(C(N)=O)C1 + ethylene (C=C) -> CC1=C2CC(C(N)=O)C2CCC1: Diels-Alder reaction with ethylene | -167 | -110 | 19.2
C=C(C)C1=CC(C(N)=O)C1 + water (O) -> CC(CO)C1=CC(C(N)=O)C1: addition of water to the C=C bond | -22 | 28 | -4.9
C=C(C)C1=CC(C(N)=O)C1 + water (O) -> C=C(C)C1CC(C(N)=O)C1O: addition of water to the C=C bond | -50 | 0 | 0.0
C=C(C)C1=CC(C(N)=O)C1 + hydrogen chloride (Cl) -> C=C(C)C1CC(C(N)=O)C1Cl: addition of hydrogen chloride to the C=C bond | -67 | -20 | 3.5
C=C(C)C1=CC(C(N)=O)C1 + methane (C) -> propene (C=CC) + CC1=CC(C(N)=O)C1: exchange of groups with methane | 39 | 29 | -5.1
C=C(C)C1=CC(CCO)C1 -> C=C(C)C1=CC(CC=O)C1 + hydrogen ([H][H]): loss of hydrogen from the alcohol | 68 | 32 | -5.6
C=C(C)C1=CC(CCO)C1 + bromine (BrBr) -> CC(Br)(CBr)C1=CC(CCO)C1: addition of bromine to the C=C bond | -108 | -58 | 10.1
C=C(C)C1=CC(CCO)C1 + hydrogen bromide (Br) -> CC(CBr)C1=CC(CCO)C1: addition of hydrogen bromide to the C=C bond | -45 | 1 | -0.2
C=C(C)C1=CC(CCO)C1 + hydrogen ([H][H]) -> C=C(C)C1CC(CCO)C1: hydrogenation of the C=C bond | -105 | -66 | 11.6
C=C(C)C1=CC(CCO)C1 + water (O) -> C=C(C)C1CC(CCO)C1O: addition of water to the C=C bond | -55 | -4 | 0.7
C=C(C)C1=CC(CCO)C1 + ethylene (C=C) -> CC1=C2CC(CCO)C2CCC1: Diels-Alder reaction with ethylene | -168 | -108 | 19.0
C=C(C)C1=CC(CCO)C1 + chlorine (ClCl) -> C=C(C)C1=CC(CC(O)Cl)C1 + hydrogen chloride (Cl): chlorination of a saturated carbon | -146 | -142 | 24.9
C=C(C)C1=CC(CCO)C1 + hydrogen chloride (Cl) -> CC(C)(Cl)C1=CC(CCO)C1: addition of hydrogen chloride to the C=C bond | -55 | -8 | 1.4
C=C(C)C1=CC(c2ccccc2)C1 + chlorine (ClCl) -> C=C(C)C1=CC(Cl)(c2ccccc2)C1 + hydrogen chloride (Cl): chlorination of a saturated carbon | -129 | -126 | 22.1
C=C(C)C1=CC(c2ccccc2)C1 + hydrogen bromide (Br) -> C=C(C)C1CC(c2ccccc2)C1Br: addition of hydrogen bromide to the C=C bond | -73 | -26 | 4.5
C=C(C)C1=CC(c2ccccc2)C1 + bromine (BrBr) -> CC(Br)(CBr)C1=CC(c2ccccc2)C1: addition of bromine to the C=C bond | -111 | -59 | 10.4
C=C(C)C1=CC(c2ccccc2)C1 + hydrogen ([H][H]) -> CC(C)C1=CC(c2ccccc2)C1: hydrogenation of the C=C bond | -101 | -65 | 11.4
C=C(C)C1=CC(c2ccccc2)C1 + bromine (BrBr) -> C=C(C)C1(Br)CC(c2ccccc2)C1Br: addition of bromine to the C=C bond | -119 | -68 | 12.0
C=C(C)C1=CC(c2ccccc2)C1 + methane (C) -> propene (C=CC) + CC1=CC(c2ccccc2)C1: exchange of groups with methane | 40 | 30 | -5.3
C=C(C)C1=CC(c2ccccc2)C1 + chlorine (ClCl) -> C=C(C)C1=CC(c2ccc(Cl)cc2)C1 + hydrogen chloride (Cl): chlorination of the aromatic ring | -124 | -121 | 21.2
C=C(C)C1=CC(c2ccccc2)C1 + hydrogen ([H][H]) -> C=C(C)C1CC(c2ccccc2)C1: hydrogenation of the C=C bond | -111 | -73 | 12.8
C=C(C)C1C=C(Br)C1 + chlorine (ClCl) -> C=C(CCl)C1C=C(Br)C1 + hydrogen chloride (Cl): chlorination of a saturated carbon | -114 | -111 | 19.5
C=C(C)C1C=C(Br)C1 + 1,3-butadiene (C=CC=C) -> CC1(C2C=C(Br)C2)CC=CCC1: Diels-Alder reaction with 1,3-butadiene | -160 | -95 | 16.6
C=C(C)C1C=C(Br)C1 + hydrogen chloride (Cl) -> C=C(C)C1C=C(Cl)C1 + hydrogen bromide (Br): exchange of bromine for chlorine | 6 | 6 | -1.0
C=C(C)C1C=C(Br)C1 + hydrogen ([H][H]) -> C=C(C)C1CC(Br)C1: hydrogenation of the C=C bond | -134 | -95 | 16.7
C=C(C)C1C=C(Br)C1 + hydrogen bromide (Br) -> CC(CBr)C1C=C(Br)C1: addition of hydrogen bromide to the C=C bond | -64 | -17 | 3.0
C=C(C)C1C=C(Br)C1 + bromine (BrBr) -> C=C(C)C1CC(Br)(Br)C1Br: addition of bromine to the C=C bond | -122 | -72 | 12.7
C=C(C)C1C=C(Br)C1 + water (O) -> C=C(C)C1CC(O)(Br)C1: addition of water to the C=C bond | -77 | -28 | 4.8
C=C(C)C1C=C(Br)C1 + water (O) -> CC(CO)C1C=C(Br)C1: addition of water to the C=C bond | -27 | 19 | -3.4
C=C(C)C1C=C(OC(F)(F)F)C1 + water (O) -> C=C(C)C1CC(O)(OC(F)(F)F)C1: addition of water to the C=C bond | -85 | -34 | 6.0
C=C(C)C1C=C(OC(F)(F)F)C1 + water (O) -> CC(C)(O)C1C=C(OC(F)(F)F)C1: addition of water to the C=C bond | -59 | -9 | 1.6
C=C(C)C1C=C(OC(F)(F)F)C1 + hydrogen ([H][H]) -> C=C(C)C1CC(OC(F)(F)F)C1: hydrogenation of the C=C bond | -135 | -98 | 17.1
C=C(C)C1C=C(OC(F)(F)F)C1 + bromine (BrBr) -> CC(Br)(CBr)C1C=C(OC(F)(F)F)C1: addition of bromine to the C=C bond | -122 | -70 | 12.3
C=C(C)C1C=C(OC(F)(F)F)C1 + hydrogen chloride (Cl) -> C=C(C)C1CC(OC(F)(F)F)C1Cl: addition of hydrogen chloride to the C=C bond | -82 | -36 | 6.3
C=C(C)C1C=C(OC(F)(F)F)C1 + hydrogen bromide (Br) -> CC(C)(Br)C1C=C(OC(F)(F)F)C1: addition of hydrogen bromide to the C=C bond | -81 | -33 | 5.7
C=C(C)C1C=C(OC(F)(F)F)C1 + chlorine (ClCl) -> C=C(C)C1C=C(OC(F)(F)F)C1Cl + hydrogen chloride (Cl): chlorination of a saturated carbon | -119 | -117 | 20.5
C=C(C)C1C=C(OC(F)(F)F)C1 + hydrogen bromide (Br) -> CC(CBr)C1C=C(OC(F)(F)F)C1: addition of hydrogen bromide to the C=C bond | -64 | -16 | 2.9